**Calculated reaction enthalpies from bond strengths (isolated molecules, 298.15 K, bond dissociation enthalpies in kcal/mol, ±0.6 kcal/mol)**

COC1CCC(c2ccncc2)CC1 + Br -> Brc1ccncc1 + COC1CCCCC1; broken C-C in COC1CCC(c2ccncc2)CC1 102.4, Br-H in Br 87.2; formed C-Br in Brc1ccncc1 81.0, C-H in COC1CCCCC1 99.2; ΔH 189.6 - 180.2 = 9.4 kcal/mol

COCC1CCC(SC)CC1 + O -> COC(O)C1CCC(SC)CC1 + [H][H]; broken C-H in COCC1CCC(SC)CC1 95.3, O-H in O 118.6; formed C-O in COC(O)C1CCC(SC)CC1 98.7, H-H in [H][H] 104.1; ΔH 213.9 - 202.8 = 11.1 kcal/mol